Heats of reaction, calculated (isolated molecules, 298.15 K, ±2 to 6 kJ/mol)

{"reaction": "CCSC1CC1 + methylamine, CN ⇌ NCCSC1CC1 + methane, C", "type": "reverse of the exchange of groups with methane", "delta_h_kj_per_mol": -21.5, "delta_g_kj_per_mol": -12.0}
{"reaction": "NCC(Cl)SC1CC1 + hydrogen chloride, Cl ⇌ NCCSC1CC1 + chlorine, ClCl", "type": "reverse of the chlorination of a saturated carbon", "delta_h_kj_per_mol": 125.7, "delta_g_kj_per_mol": 122.6}
{"reaction": "NCCS(=O)c1nn[nH]n1 + water, O ⇌ NCCSc1nn[nH]n1 + hydrogen peroxide, OO", "type": "reverse of the oxidation of the sulfur atom with hydrogen peroxide", "delta_h_kj_per_mol": 181.1, "delta_g_kj_per_mol": 174.8}
{"reaction": "ethylamine, CCN + CSc1nn[nH]n1 ⇌ NCCSc1nn[nH]n1 + methane, C", "type": "reverse of the exchange of groups with methane", "delta_h_kj_per_mol": -18.3, "delta_g_kj_per_mol": -7.9}
{"reaction": "NCCc1ccc2c(CCc3nnn[nH]3)c(Cl)c3ccccc3c2c1 + hydrogen chloride, Cl ⇌ NCCc1ccc2c(CCc3nnn[nH]3)cc3ccccc3c2c1 + chlorine, ClCl", "type": "reverse of the chlorination of the aromatic ring", "delta_h_kj_per_mol": 120.3, "delta_g_kj_per_mol": 117.7}
{"reaction": "NCCc1ccc2c(CCc3nnn[nH]3)c([N+](=O)[O-])c3ccccc3c2c1 + water, O ⇌ NCCc1ccc2c(CCc3nnn[nH]3)cc3ccccc3c2c1 + nitric acid, O[N+](=O)[O-]", "type": "reverse of the nitration of the aromatic ring with nitric acid", "delta_h_kj_per_mol": 112.7, "delta_g_kj_per_mol": 105.4}
{"reaction": "NCCc1ccc(Cl)nn1 + hydrogen chloride, Cl ⇌ NCCc1cccnn1 + chlorine, ClCl", "type": "reverse of the chlorination of the aromatic ring", "delta_h_kj_per_mol": 122.2, "delta_g_kj_per_mol": 120.2}
{"reaction": "NCCc1nnccc1[N+](=O)[O-] + water, O ⇌ NCCc1cccnn1 + nitric acid, O[N+](=O)[O-]", "type": "reverse of the nitration of the aromatic ring with nitric acid", "delta_h_kj_per_mol": 107.0, "delta_g_kj_per_mol": 99.3}
{"reaction": "NC(Cl)Cc1cncs1 + hydrogen chloride, Cl ⇌ NCCc1cncs1 + chlorine, ClCl", "type": "reverse of the chlorination of a saturated carbon", "delta_h_kj_per_mol": 149.0, "delta_g_kj_per_mol": 144.9}
{"reaction": "NCCc1scnc1[N+](=O)[O-] + water, O ⇌ NCCc1cncs1 + nitric acid, O[N+](=O)[O-]", "type": "reverse of the nitration of the aromatic ring with nitric acid", "delta_h_kj_per_mol": 110.2, "delta_g_kj_per_mol": 101.8}
{"reaction": "NCC(Cl)c1n[nH]cc1Nc1nc[nH]n1 + hydrogen chloride, Cl ⇌ NCCc1n[nH]cc1Nc1nc[nH]n1 + chlorine, ClCl", "type": "reverse of the chlorination of a saturated carbon", "delta_h_kj_per_mol": 121.7, "delta_g_kj_per_mol": 117.6}
{"reaction": "CCc1n[nH]cc1Nc1nc[nH]n1 + methylamine, CN ⇌ NCCc1n[nH]cc1Nc1nc[nH]n1 + methane, C", "type": "reverse of the exchange of groups with methane", "delta_h_kj_per_mol": -34.4, "delta_g_kj_per_mol": -21.0}
{"reaction": "ethylamine, CCN + Cc1nnns1 ⇌ NCCc1nnns1 + methane, C", "type": "reverse of the exchange of groups with methane", "delta_h_kj_per_mol": -15.8, "delta_g_kj_per_mol": -3.6}
{"reaction": "CCc1nnns1 + methylamine, CN ⇌ NCCc1nnns1 + methane, C", "type": "reverse of the exchange of groups with methane", "delta_h_kj_per_mol": -23.9, "delta_g_kj_per_mol": -13.6}
{"reaction": "ammonia, N + NCCc1nnoc1C(=O)O ⇌ NCCc1nnoc1C(N)=O + water, O", "type": "reverse of the hydrolysis of the C(=O)-N bond", "delta_h_kj_per_mol": -15.3, "delta_g_kj_per_mol": -19.3}
{"reaction": "NC(=O)c1onnc1CC(N)Cl + hydrogen chloride, Cl ⇌ NCCc1nnoc1C(N)=O + chlorine, ClCl", "type": "reverse of the chlorination of a saturated carbon", "delta_h_kj_per_mol": 149.1, "delta_g_kj_per_mol": 146.2}
{"reaction": "NCN(C(=O)c1nc[nH]n1)c1ccc(NO)c(NO)c1Cl + hydrogen chloride, Cl ⇌ NCN(C(=O)c1nc[nH]n1)c1ccc(NO)c(NO)c1 + chlorine, ClCl", "type": "reverse of the chlorination of the aromatic ring", "delta_h_kj_per_mol": 105.5, "delta_g_kj_per_mol": 103.9}
{"reaction": "NCN(O)c1nc(Br)cc([N+](=O)[O-])n1 + water, O ⇌ NCN(O)c1nccc(Br)n1 + nitric acid, O[N+](=O)[O-]", "type": "reverse of the nitration of the aromatic ring with nitric acid", "delta_h_kj_per_mol": 106.9, "delta_g_kj_per_mol": 101.7}
{"reaction": "NCN(O)c1ncc(Cl)c(Br)n1 + hydrogen chloride, Cl ⇌ NCN(O)c1nccc(Br)n1 + chlorine, ClCl", "type": "reverse of the chlorination of the aromatic ring", "delta_h_kj_per_mol": 104.6, "delta_g_kj_per_mol": 102.2}
{"reaction": "NCN(c1ccccc1Cl)c1cnc(N)cc1NO + hydrogen chloride, Cl ⇌ NCN(c1ccccc1)c1cnc(N)cc1NO + chlorine, ClCl", "type": "reverse of the chlorination of the aromatic ring", "delta_h_kj_per_mol": 106.0, "delta_g_kj_per_mol": 104.1}
{"reaction": "Nc1cc(NO)c(N(c2ccccc2)C(N)Cl)cn1 + hydrogen chloride, Cl ⇌ NCN(c1ccccc1)c1cnc(N)cc1NO + chlorine, ClCl", "type": "reverse of the chlorination of a saturated carbon", "delta_h_kj_per_mol": 150.6, "delta_g_kj_per_mol": 147.4}
{"reaction": "NCN(c1cnnc([N+](=O)[O-])c1Cl)S(=O)(=O)c1cc(Cl)cc(S)c1N + hydrogen chloride, Cl ⇌ NCN(c1cnnc([N+](=O)[O-])c1)S(=O)(=O)c1cc(Cl)cc(S)c1N + chlorine, ClCl", "type": "reverse of the chlorination of the aromatic ring", "delta_h_kj_per_mol": 86.6, "delta_g_kj_per_mol": 86.1}
{"reaction": "NCN(c1cc([N+](=O)[O-])nnc1[N+](=O)[O-])S(=O)(=O)c1cc(Cl)cc(S)c1N + water, O ⇌ NCN(c1cnnc([N+](=O)[O-])c1)S(=O)(=O)c1cc(Cl)cc(S)c1N + nitric acid, O[N+](=O)[O-]", "type": "reverse of the nitration of the aromatic ring with nitric acid", "delta_h_kj_per_mol": 79.0, "delta_g_kj_per_mol": 73.6}